# Computed proton affinities (isolated molecules, 298.15 K, ±0.5 kcal/mol)

## CP(C)C1CCCS1

| ion formed | atom | proton affinity (kcal/mol) |
| --- | --- | --- |
| C[PH+](C)C1CCCS1 | P | 230.7 |
| CP(C)C1CCC[SH+]1 | S | 207.4 |

## CP(C)C1CCNC1CN1CCc2[nH]ncc21

| ion formed | atom | proton affinity (kcal/mol) |
| --- | --- | --- |
| C[PH+](C)C1CCNC1CN1CCc2[nH]ncc21 | P | 239.2 |
| CP(C)C1CC[NH2+]C1CN1CCc2[nH]ncc21 | N | 238.5 |
| CP(C)C1CCNC1C[NH+]1CCc2[nH]ncc21 | N | 237.7 |
| CP(C)C1CCNC1CN1CCc2[nH][nH+]cc21 | N | 230.4 |

## CP(C)C1CCNC2(CCO)CCCC12

| ion formed | atom | proton affinity (kcal/mol) |
| --- | --- | --- |
| CP(C)C1CC[NH2+]C2(CCO)CCCC12 | N | 241.6 |
| C[PH+](C)C1CCNC2(CCO)CCCC12 | P | 233.9 |

## CP(C)C1CCNCO1

| ion formed | atom | proton affinity (kcal/mol) |
| --- | --- | --- |
| C[PH+](C)C1CCNCO1 | P | 229.4 |
| CP(C)C1CC[NH2+]CO1 | N | 221.0 |

## CP(C)C1CCNS1

| ion formed | atom | proton affinity (kcal/mol) |
| --- | --- | --- |
| C[PH+](C)C1CCNS1 | P | 228.6 |
| CP(C)C1CC[NH2+]S1 | N | 218.0 |
| CP(C)C1CCN[SH+]1 | S | 207.0 |

## CP(C)C1CCOC1

| ion formed | atom | proton affinity (kcal/mol) |
| --- | --- | --- |
| C[PH+](C)C1CCOC1 | P | 230.0 |
| CP(C)C1CC[OH+]C1 | O | 202.1 |

## CP(C)C1CCOCC1

| ion formed | atom | proton affinity (kcal/mol) |
| --- | --- | --- |
| C[PH+](C)C1CCOCC1 | P | 230.0 |
| CP(C)C1CC[OH+]CC1 | O | 204.1 |

## CP(C)C1CCc2cc[nH]c21

| ion formed | atom | proton affinity (kcal/mol) |
| --- | --- | --- |
| C[PH+](C)C1CCc2cc[nH]c21 | P | 233.2 |